Computed bonds broken and formed (gas phase, 298.15 K, bond dissociation enthalpies in kJ/mol, machine-learned potential, ±2 kJ/mol)

NN=CC1CC1 + S (hydrogen sulfide) -> SC1CC1 (mercaptocyclopropane) + C=NN
Broken: C-C in NN=CC1CC1 431, S-H in S (hydrogen sulfide) 380
Formed: C-S in SC1CC1 (mercaptocyclopropane) 349, C-H in C=NN 424
ΔH = 811 - 773 = 38 kJ/mol

COCN=CCC(=O)O + Br (hydrogen bromide) -> COCBr + N=CCC(=O)O
Broken: C-N in COCN=CCC(=O)O 319, Br-H in Br (hydrogen bromide) 365
Formed: C-Br in COCBr 290, N-H in N=CCC(=O)O 383
ΔH = 684 - 673 = 11 kJ/mol

CC(=O)NC(C)CC(N)=O + S (hydrogen sulfide) -> NC(=O)CS + CCNC(C)=O
Broken: C-C in CC(=O)NC(C)CC(N)=O 346, S-H in S (hydrogen sulfide) 380
Formed: C-S in NC(=O)CS 299, C-H in CCNC(C)=O 389
ΔH = 726 - 688 = 38 kJ/mol